**Acidities, computed (gas phase, 298.15 K, from a machine-learned potential, ±0.02 eV)**

**C=CC(O)=CC(=O)CCCO**

ion formed: atom | deprotonation enthalpy (eV)
C=CC([O-])=CC(=O)CCCO: O | 14.484
C=CC(O)=CC(=O)[CH-]CCO: C | 14.859

**C=CC(O)=CC(=O)CCOC**

C=CC([O-])=CC(=O)CCOC: O | 14.788
C=CC(O)=CC(=O)[CH-]COC: C | 15.186

**C=CCC(=O)C=C(O)C1CO1**

C=CCC(=O)C=C([O-])C1CO1: O | 14.650

**C=CCC(=O)C=CO**

C=CCC(=O)C=C[O-]: O | 14.690
C=C[CH-]C(=O)C=CO: C | 14.852